# Computed conformers (gas phase, atoms numbered as in the SMILES, hydrogens last, from a machine-learned potential, ±0.1 kcal/mol)

## CC#CC[C@H](O)C(C)C

| conformer | shape | ΔE (kcal/mol) |
| --- | --- | --- |
| 1 | C3-C4-C5-O6 -53°; C4-C5-O6-H16 48°; C4-C5-C7-C8 -58° | 0.00 |
| 2 | C3-C4-C5-O6 65°; C4-C5-O6-H16 -54°; C4-C5-C7-C8 -53° | 0.27 |
| 3 | C3-C4-C5-O6 -58°; C4-C5-O6-H16 51°; C4-C5-C7-C8 58° | 0.47 |
| 4 | C3-C4-C5-O6 179°; C4-C5-O6-H16 175°; C4-C5-C7-C8 56° | 1.29 |
| 5 | C3-C4-C5-O6 45°; C4-C5-O6-H16 -43°; C4-C5-C7-C8 -172° | 1.82 |

## CC#CC[C@H](O)OC(F)(F)F

| conformer | shape | ΔE (kcal/mol) |
| --- | --- | --- |
| 1 | C3-C4-C5-O6 53°; C4-C5-O6-H18 -46°; C4-C5-O7-C8 -148°; C5-O7-C8-F9 65° | 0.00 |
| 2 | C3-C4-C5-O6 53°; C4-C5-O6-H18 -46°; C4-C5-O7-C8 -149°; C5-O7-C8-F9 64° | 0.01 |
| 3 | C3-C4-C5-O6 -175°; C4-C5-O6-H18 175°; C4-C5-O7-C8 -150°; C5-O7-C8-F9 68° | 0.42 |
| 4 | C3-C4-C5-O6 -68°; C4-C5-O6-H18 171°; C4-C5-O7-C8 -151°; C5-O7-C8-F9 67° | 0.96 |
| 5 | C3-C4-C5-O6 -173°; C4-C5-O6-H18 -57°; C4-C5-O7-C8 -145°; C5-O7-C8-F9 -56° | 1.60 |

## CC#CC[C@H](O)[S@](C)=O

| conformer | shape | ΔE (kcal/mol) |
| --- | --- | --- |
| 1 | C3-C4-C5-O6 -175°; C4-C5-O6-H16 -85°; C4-C5-S7-C8 -166°; hydrogen bond O6-H···O9 1.96 Å | 0.00 |
| 2 | C3-C4-C5-O6 -180°; C4-C5-O6-H16 -151°; C4-C5-S7-C8 -102°; hydrogen bond O6-H···O9 1.93 Å | 1.17 |
| 3 | C3-C4-C5-O6 -64°; C4-C5-O6-H16 -81°; C4-C5-S7-C8 -167°; hydrogen bond O6-H···O9 2.02 Å | 1.61 |
| 4 | C3-C4-C5-O6 64°; C4-C5-O6-H16 -92°; C4-C5-S7-C8 -154°; hydrogen bond O6-H···O9 1.92 Å | 1.88 |
| 5 | C3-C4-C5-O6 -72°; C4-C5-O6-H16 -162°; C4-C5-S7-C8 -89°; hydrogen bond O6-H···O9 2.11 Å | 3.41 |

## CC#CC[C@H](O)[S@@](C)=O

| conformer | shape | ΔE (kcal/mol) |
| --- | --- | --- |
| 1 | C3-C4-C5-O6 172°; C4-C5-O6-H16 -160°; C4-C5-S7-C8 50°; hydrogen bond O6-H···O9 1.97 Å | 0.00 |
| 2 | C3-C4-C5-O6 48°; C4-C5-O6-H16 -38°; C4-C5-S7-C8 -169° | 1.52 |
| 3 | C3-C4-C5-O6 49°; C4-C5-O6-H16 -40°; C4-C5-S7-C8 -168° | 1.55 |
| 4 | C3-C4-C5-O6 -76°; C4-C5-O6-H16 -164°; C4-C5-S7-C8 54°; hydrogen bond O6-H···O9 2.08 Å | 2.17 |
| 5 | C3-C4-C5-O6 51°; C4-C5-O6-H16 -171°; C4-C5-S7-C8 62°; hydrogen bond O6-H···O9 2.10 Å | 2.91 |

## CC#CC[C@H](O)c1ccc(C)cc1

| conformer | shape | ΔE (kcal/mol) |
| --- | --- | --- |
| 1 | C3-C4-C5-O6 -57°; C4-C5-O6-H20 48°; C4-C5-C7-C8 -89° | 0.00 |
| 2 | C3-C4-C5-O6 -175°; C4-C5-O6-H20 -172°; C4-C5-C7-C8 -104° | 0.70 |
| 3 | C3-C4-C5-O6 57°; C4-C5-O6-H20 -46°; C4-C5-C7-C8 -65° | 0.85 |
| 4 | C3-C4-C5-O6 59°; C4-C5-O6-H20 -48°; C4-C5-C7-C8 -60° | 0.93 |
| 5 | C3-C4-C5-O6 62°; C4-C5-O6-H20 -57°; C4-C5-C7-C8 146° | 1.29 |

## CC#CC[C@H](O)c1ccc(Cl)cc1

| conformer | shape | ΔE (kcal/mol) |
| --- | --- | --- |
| 1 | C3-C4-C5-O6 -56°; C4-C5-O6-H20 48°; C4-C5-C7-C8 -81° | 0.00 |
| 2 | C3-C4-C5-O6 -176°; C4-C5-O6-H20 -176°; C4-C5-C7-C8 -101° | 0.78 |
| 3 | C3-C4-C5-O6 -176°; C4-C5-O6-H20 -176°; C4-C5-C7-C8 77° | 0.82 |
| 4 | C3-C4-C5-O6 57°; C4-C5-O6-H20 -45°; C4-C5-C7-C8 115° | 0.85 |
| 5 | C3-C4-C5-O6 65°; C4-C5-O6-H20 -177°; C4-C5-C7-C8 -93° | 1.95 |